## Calculated isomers (gas phase, 298.15 K)

### C8H8 (±0.18 kcal/mol)

| isomer | ΔH relative to the lowest isomer listed (kcal/mol) |
| --- | --- |
| C#C/C=C/CC#CC | 0.0 |
| C#C/C=C\CC#CC | 0.5 |

### C6H11NSi (±0.4 kcal/mol)

| isomer | ΔH relative to the lowest isomer listed (kcal/mol) |
| --- | --- |
| N#CC[C@H]1CC[C@@H]1[SiH3] | 0.9 |
| N[C@@H]1C=C[C@@H]([SiH3])C=C1 | 0.0 |

### C10H18O2 (±0.2 kcal/mol)

| isomer | ΔH relative to the lowest isomer listed (kcal/mol) |
| --- | --- |
| COC[C@@H]1CC[C@H](C(C)=O)CC1 | 0.8 |
| COC[C@@H]1CC[C@@H](C(C)=O)CC1 | 0.0 |